## Calculated tautomeric equilibria (gas phase, 298.15 K, ±1.5 kJ/mol)

| tautomer A | tautomer B | ΔH (A to B) (kJ/mol) | ΔG (A to B) (kJ/mol) |
| --- | --- | --- | --- |
| CC(=O)OCC=CC=O | C=C(O)OCC=CC=O | 111.8 | 115.2 |
| CC(=O)OCC=CCF | C=C(O)OCC=CCF | 108.8 | 110.5 |
| CC(=O)OCC=CO | CC(=O)OCCC=O | -14.2 | -19.1 |
| CC(=O)OCC=CO | C=C(O)OCC=CO | 127.9 | 128.0 |
| CC(=O)OCC=CO | C=C(O)OCCC=O | 92.7 | 94.5 |
| CC(=O)OCC=CS | CC(=O)OCCC=S | 5.0 | 4.1 |
| CC(=O)OCC=CS | C=C(O)OCC=CS | 111.5 | 111.9 |
| CC(=O)OCC=CS | C=C(O)OCCC=S | 114.1 | 114.0 |